**Tautomers, computed (isolated molecules, 298.15 K, machine-learned potential, ±2 kJ/mol)**

{"tautomer_a": "OC(O)=COc1ccccc1", "tautomer_b": "O=C(O)COc1ccccc1", "delta_h_a_to_b_kj_per_mol": -94.4, "delta_g_a_to_b_kj_per_mol": -92.0, "b_at_equilibrium": ">99"}
{"tautomer_a": "COC(=O)CCC(C)=C(C)O", "tautomer_b": "COC(=O)CCC(C)C(C)=O", "delta_h_a_to_b_kj_per_mol": -34.8, "delta_g_a_to_b_kj_per_mol": -35.0, "b_at_equilibrium": ">99"}
{"tautomer_a": "C=C(O)C(C)CCC(=O)OC", "tautomer_b": "COC(=O)CCC(C)C(C)=O", "delta_h_a_to_b_kj_per_mol": -47.5, "delta_g_a_to_b_kj_per_mol": -51.0, "b_at_equilibrium": ">99"}
{"tautomer_a": "C=C(O)C(C)CC=C(O)OC", "tautomer_b": "COC(=O)CCC(C)C(C)=O", "delta_h_a_to_b_kj_per_mol": -152.1, "delta_g_a_to_b_kj_per_mol": -155.6, "b_at_equilibrium": ">99"}
{"tautomer_a": "COC(O)=CCC(C)C(C)=O", "tautomer_b": "COC(=O)CCC(C)C(C)=O", "delta_h_a_to_b_kj_per_mol": -110.1, "delta_g_a_to_b_kj_per_mol": -106.2, "b_at_equilibrium": ">99"}
{"tautomer_a": "CC(CBr)c1ccnc(OC(O)=C2CCCN2)c1", "tautomer_b": "CC(CBr)c1ccnc(OC(=O)C2CCCN2)c1", "delta_h_a_to_b_kj_per_mol": -66.1, "delta_g_a_to_b_kj_per_mol": -67.8, "b_at_equilibrium": ">99"}